## Bond strengths (computed, gas phase, 298.15 K, machine-learned potential, ±1.9 kJ/mol)

### CC(S)=CN

| bond | radicals formed | bond dissociation enthalpy (kJ/mol) |
| --- | --- | --- |
| C-H | CC(S)=[C]N + hydrogen atom, [H] | 446 |
| C-N | [CH]=C(C)S + amino radical, [NH2] | 432 |
| C-C | methyl radical, [CH3] + NC=[C]S | 407 |
| C-S | C[C]=CN + sulfanyl radical, [SH] | 370 |
| C-H | [CH2]C(S)=CN + hydrogen atom, [H] | 361 |
| N-H | CC(S)=C[NH] + hydrogen atom, [H] | 338 |
| S-H | CC([S])=CN + hydrogen atom, [H] | 294 |

### CC(OC(F)(F)F)C(=O)O

| bond | radicals formed | bond dissociation enthalpy (kJ/mol) |
| --- | --- | --- |
| C-F | CC(O[C](F)F)C(=O)O + fluorine atom, [F] | 536 |
| O-H | CC(OC(F)(F)F)C([O])=O + hydrogen atom, [H] | 464 |
| C-O | CC([C]=O)OC(F)(F)F + hydroxyl radical, [OH] | 454 |
| C-H | [CH2]C(OC(F)(F)F)C(=O)O + hydrogen atom, [H] | 434 |
| C-O | CC([O])C(=O)O + F[C](F)F | 433 |
| C-H | C[C](OC(F)(F)F)C(=O)O + hydrogen atom, [H] | 382 |
| C-O | C[CH]C(=O)O + [O]C(F)(F)F | 370 |
| C-C | C[CH]OC(F)(F)F + O=[C]O | 364 |
| C-C | methyl radical, [CH3] + O=C(O)[CH]OC(F)(F)F | 353 |